**Computed bonds broken and formed (isolated molecules, 298.15 K, bond dissociation enthalpies in kcal/mol, ±0.5 kcal/mol)**

Cc1ccncc1C=O + water, O → formic acid, O=CO + Cc1ccncc1; broken C-C in Cc1ccncc1C=O 98.3, O-H in water, O 118.6; formed C-O in formic acid, O=CO 109.2, C-H in Cc1ccncc1 113.0; ΔH 216.9 - 222.2 = -5.3 kcal/mol